Molecules in contact (computed, gas phase, best geometry found, against the relaxed molecules far apart, ±0.1 kcal/mol)

pair	interaction energy (kcal/mol)
O=[N+]([O-])[C@@H](F)Cl with hydrogen bromide (Br)	-3.6
C#CC(=O)C=O with fluoromethane (CF)	-3.9
C[SiH2]CN with ethylene oxide (C1CO1)	-4.5